Calculated isomers (gas phase, 298.15 K):

**C6H8O5 (±0.9 kJ/mol)**

{"isomer": "O=C(O)/C=C\\[C@H](O)CC(=O)O", "delta_h_relative_to_the_lowest_isomer_listed_kj_per_mol": 1}
{"isomer": "O=C(O)/C=C/[C@H](O)CC(=O)O", "delta_h_relative_to_the_lowest_isomer_listed_kj_per_mol": 0}

**C9H7NO3 (±2 kJ/mol)**

{"isomer": "C#Cc1cc(CC(=O)O)ncc1O", "delta_h_relative_to_the_lowest_isomer_listed_kj_per_mol": 161}
{"isomer": "C#Cc1ccc(NO)cc1C(=O)O", "delta_h_relative_to_the_lowest_isomer_listed_kj_per_mol": 319}
{"isomer": "Cc1cc(C(=O)O)c2ocnc2c1", "delta_h_relative_to_the_lowest_isomer_listed_kj_per_mol": 0}